# Electron affinities of radicals, calculated (gas phase, 298.15 K, ±0.6 kcal/mol)

radical	anion	electron affinity (kcal/mol)
O=C1[CH]C(Cc2ccccc2)CCN1Br	O=C1[CH-]C(Cc2ccccc2)CCN1Br	45.6
C#COB(O)C1CC2=C(C1)N=N[N]2	C#COB(O)C1Cc2nn[n-]c2C1	73.1
[C]#COB(O)C1Cc2nn[nH]c2C1	[C-]#COB(O)C1Cc2nn[nH]c2C1	80.8
C#COB([O])C1Cc2nn[nH]c2C1	C#COB([O-])C1Cc2nn[nH]c2C1	94.3